Geometry, computed (isolated molecules, Å, at the energy minimum)

38
C12H24NP
H 1.362 1.341 4.409
H 0.839 -3.305 -0.281
H -0.487 -1.314 0.277
C -0.652 2.389 -0.710
C 1.278 -2.475 -2.209
H -1.571 -0.896 2.611
H -0.990 -0.422 4.203
C -1.478 0.204 -1.753
C 1.590 -2.639 -0.735
C -0.676 1.650 0.630
H -0.537 2.379 1.430
H 0.669 0.260 -2.037
C -0.084 -0.409 -1.604
H -0.257 -1.547 -3.419
C 1.220 1.550 3.349
C -1.032 -0.121 3.156
H -2.111 -0.169 -0.942
H -0.991 3.417 -0.570
H -2.550 2.055 -1.669
H 1.372 1.061 0.498
C -1.514 1.729 -1.785
H -1.582 0.817 3.083
C 0.419 0.589 0.766
H 2.179 1.866 2.940
H 2.082 -1.902 -2.676
H -1.934 -0.170 -2.673
C -0.042 -1.737 -2.365
H -1.663 1.210 0.794
H -1.190 2.078 -2.768
C 0.305 -0.657 -0.136
H 0.503 2.366 3.251
H 2.569 -3.097 -0.593
H -0.855 -2.370 -1.989
H 1.231 -3.449 -2.699
P 0.687 0.002 2.520
H 1.902 -1.414 0.856
N 1.605 -1.326 -0.109
H 0.383 2.455 -1.051
SMILES: CP(C)[C@@H]1CCCC[C@@H]2CCCN[C@H]21

38
C12H24NP
C -0.995 1.653 -2.778
H 0.572 -1.088 -1.372
H 0.177 -2.446 0.760
C 1.871 -1.166 3.080
H -1.816 -0.259 1.442
C 2.963 0.903 1.585
C -0.073 0.438 -2.739
C 0.169 0.729 -0.291
H -2.260 -0.186 -0.814
H -0.308 -0.249 -3.555
H -1.415 3.398 -1.559
C -0.181 -0.293 -1.396
P 1.962 -0.618 1.327
H -0.867 2.200 -3.715
H 0.960 0.769 -2.887
H -1.236 -3.031 -0.987
H 3.016 1.482 0.664
H 3.979 0.615 1.853
H 1.156 1.125 -0.561
N -0.706 1.903 -0.299
H 2.878 -1.417 3.415
H -1.652 1.632 -0.058
C -0.703 2.574 -1.597
H -1.286 -2.865 1.611
H -1.971 -1.149 -2.226
H 0.291 3.014 -1.726
H 0.281 1.050 1.793
C -1.570 -0.921 -1.235
C -1.623 -2.196 -0.398
C 0.284 0.174 1.135
C -0.856 -2.132 0.926
C -0.850 -0.754 1.592
H -0.757 -0.878 2.672
H 1.468 -0.388 3.731
H -2.672 -2.424 -0.198
H 1.257 -2.061 3.170
H 2.550 1.532 2.375
H -2.038 1.329 -2.739
SMILES: CP(C)[C@@H]1CCCC[C@H]2CCCN[C@H]21

24
C8H11N3O2
N -1.047 -0.190 2.322
C -1.172 -1.236 -0.238
O 2.396 0.222 1.246
H 2.018 -0.055 -2.529
C -1.886 -1.185 2.036
C -0.308 -0.172 0.017
H 0.216 1.809 2.584
H 2.108 -0.980 -1.025
H -1.094 1.840 -1.667
C -1.967 -1.754 0.773
C 1.429 -0.545 -1.754
N 1.904 1.115 1.905
H -2.646 -2.573 0.586
O 2.479 1.858 2.677
H -1.081 0.336 -2.590
C -0.284 0.277 1.338
H -1.233 -1.645 -1.237
C 0.491 0.464 -1.095
H -2.504 -1.536 2.850
H 0.865 -1.350 -2.227
C -0.447 1.092 -2.126
H 0.130 1.574 -2.914
H 1.095 1.259 -0.662
N 0.538 1.376 1.728
SMILES: CC(C)c1cccnc1N[N+](=O)[O-]

28
C9H16ClNO
C -0.929 -0.628 0.041
N -0.000 0.380 0.537
H -1.867 -3.735 0.439
H -0.320 3.412 -1.891
C -1.168 -3.223 -0.219
C -0.141 1.572 0.138
H -2.086 3.257 -1.868
C -1.188 3.222 -1.260
H 0.876 -2.032 -1.431
H 0.510 -4.518 0.325
C 0.842 -2.496 -0.445
H -1.251 3.983 -0.484
C 1.835 2.096 1.552
H 0.292 -4.463 -1.432
C 0.192 -3.896 -0.510
Cl 2.917 3.416 2.095
H 2.452 1.352 1.063
H 1.817 -2.400 0.027
H 1.272 3.138 -0.231
C -0.396 -2.007 0.338
O -1.149 1.910 -0.712
H -0.228 -2.116 1.410
H -1.905 -0.487 0.516
H -1.681 -2.959 -1.146
H 0.214 3.430 1.131
H 1.390 1.657 2.437
H -1.086 -0.518 -1.037
C 0.785 2.654 0.617
SMILES: CO/C(CCCl)=N\CC1CCC1